## Conformers, computed (isolated molecules, atoms numbered as in the SMILES, hydrogens last, machine-learned potential, ±0.1 kcal/mol)

### CC(C)[C@H]1CCC=C[C@H]1[S@](C)=O

conformer: shape, relative energy (kcal/mol)
1: C1-C2-C4-C5 -177°; C8-C9-S10-C11 -53°, 0.00
2: C1-C2-C4-C5 54°; C8-C9-S10-C11 57°, 1.35
3: C1-C2-C4-C5 87°; C8-C9-S10-C11 -48°, 1.43
4: C1-C2-C4-C5 -49°; C8-C9-S10-C11 -44°, 1.79
5: C1-C2-C4-C5 179°; C8-C9-S10-C11 58°, 2.68

### CC(C)[C@H]1CCC=C[C@H]1[S@@](C)=O

1: C1-C2-C4-C5 62°; C8-C9-S10-C11 -54°, 0.00
2: C1-C2-C4-C5 -35°; C8-C9-S10-C11 -54°, 1.36
3: C1-C2-C4-C5 168°; C8-C9-S10-C11 -139°, 2.76
4: C1-C2-C4-C5 170°; C8-C9-S10-C11 76°, 2.86
5: C1-C2-C4-C5 81°; C8-C9-S10-C11 -146°, 3.31

### CC(C)[C@H]1CCC=C[C@@H]1[S@](C)=O

1: C1-C2-C4-C5 169°; C8-C9-S10-C11 157°, 0.00
2: C1-C2-C4-C5 172°; C8-C9-S10-C11 54°, 0.15
3: C1-C2-C4-C5 -50°; C8-C9-S10-C11 -72°, 0.67
4: C1-C2-C4-C5 -49°; C8-C9-S10-C11 64°, 0.81
5: C1-C2-C4-C5 161°; C8-C9-S10-C11 -70°, 1.60

### CC(=O)Nc1cccc(N(O)C=O)c1

1: C1-C2-N4-C5 -177°; C2-N4-C5-C6 178°; C8-C9-N10-O11 1°; C9-N10-O11-H22 180°; C9-N10-C12-O13 -180°; hydrogen bond O11-H···O13 1.89 Å, 0.00
2: C1-C2-N4-C5 179°; C2-N4-C5-C6 -179°; C8-C9-N10-O11 -179°; C9-N10-O11-H22 179°; C9-N10-C12-O13 -179°; hydrogen bond O11-H···O13 1.90 Å, 1.56
3: C1-C2-N4-C5 177°; C2-N4-C5-C6 2°; C8-C9-N10-O11 0°; C9-N10-O11-H22 180°; C9-N10-C12-O13 -180°; hydrogen bond O11-H···O13 1.90 Å, 1.87
4: C1-C2-N4-C5 -177°; C2-N4-C5-C6 -5°; C8-C9-N10-O11 3°; C9-N10-O11-H22 86°; C9-N10-C12-O13 -9°, 3.13
5: C1-C2-N4-C5 -175°; C2-N4-C5-C6 168°; C8-C9-N10-O11 177°; C9-N10-O11-H22 82°; C9-N10-C12-O13 -8°, 3.37

### C=CO[C@H](/C=C/c1ccc(N)cc1)CCO

1: C1-C2-O3-C4 174°; C2-O3-C4-C5 -67°; O3-C4-C5-C6 121°; C5-C6-C7-C8 6°; C9-C10-N11-H25 -26°, 0.00
2: C1-C2-O3-C4 8°; C2-O3-C4-C5 -80°; O3-C4-C5-C6 -7°; C5-C6-C7-C8 1°; C9-C10-N11-H25 156°, 0.19
3: C1-C2-O3-C4 175°; C2-O3-C4-C5 -74°; O3-C4-C5-C6 -12°; C5-C6-C7-C8 170°; C9-C10-N11-H25 156°, 0.49
4: C1-C2-O3-C4 -1°; C2-O3-C4-C5 -158°; O3-C4-C5-C6 128°; C5-C6-C7-C8 -10°; C9-C10-N11-H25 157°, 0.87
5: C1-C2-O3-C4 1°; C2-O3-C4-C5 -77°; O3-C4-C5-C6 133°; C5-C6-C7-C8 -1°; C9-C10-N11-H25 -27°, 0.92

### C=CO[C@H](/C=C\c1ccc(N)cc1)CCO

1: C1-C2-O3-C4 1°; C2-O3-C4-C5 -77°; O3-C4-C5-C6 129°; C5-C6-C7-C8 -139°; C9-C10-N11-H25 157°, 0.00
2: C1-C2-O3-C4 -173°; C2-O3-C4-C5 -68°; O3-C4-C5-C6 144°; C5-C6-C7-C8 127°; C9-C10-N11-H25 -157°, 2.27
3: C1-C2-O3-C4 178°; C2-O3-C4-C5 -69°; O3-C4-C5-C6 146°; C5-C6-C7-C8 -53°; C9-C10-N11-H25 -25°, 2.55
4: C1-C2-O3-C4 1°; C2-O3-C4-C5 -71°; O3-C4-C5-C6 -20°; C5-C6-C7-C8 140°; C9-C10-N11-H25 -27°, 3.12
5: C1-C2-O3-C4 -175°; C2-O3-C4-C5 -70°; O3-C4-C5-C6 134°; C5-C6-C7-C8 100°; C9-C10-N11-H25 -27°, 4.38